# Calculated conformers (isolated molecules, atoms numbered as in the SMILES, hydrogens last, from a machine-learned potential, ±0.4 kJ/mol)

## Cc1nc(OCc2ccccc2CCO)co1

conformer: shape | relative energy (kJ/mol)
1: N3-C4-O5-C6 -9°; C4-O5-C6-C7 -65°; O5-C6-C7-C8 -35°; C11-C12-C13-C14 105°; C12-C13-C14-O15 -39°; hydrogen bond O15-H···N3 2.09 Å | 0.00
2: N3-C4-O5-C6 -25°; C4-O5-C6-C7 -67°; O5-C6-C7-C8 -53°; C11-C12-C13-C14 -88°; C12-C13-C14-O15 -58° | 6.25
3: N3-C4-O5-C6 21°; C4-O5-C6-C7 145°; O5-C6-C7-C8 115°; C11-C12-C13-C14 -81°; C12-C13-C14-O15 -176° | 6.50
4: N3-C4-O5-C6 -25°; C4-O5-C6-C7 -69°; O5-C6-C7-C8 116°; C11-C12-C13-C14 -79°; C12-C13-C14-O15 178° | 7.45
5: N3-C4-O5-C6 -6°; C4-O5-C6-C7 178°; O5-C6-C7-C8 104°; C11-C12-C13-C14 88°; C12-C13-C14-O15 -179° | 11.62

## Cc1nc(Oc2cnn[nH]2)c(OC(F)(F)F)c(C(=O)OCCO)n1

1: N3-C4-O5-C6 1°; C4-O5-C6-C7 176°; C4-C11-O12-C13 -96°; C11-O12-C13-F14 57°; C11-C17-C18-O19 49°; hydrogen bond N10-H···N3 2.14 Å; hydrogen bond O23-H···O19 1.97 Å | 0.00
2: N3-C4-O5-C6 -1°; C4-O5-C6-C7 -179°; C4-C11-O12-C13 -97°; C11-O12-C13-F14 -64°; C11-C17-C18-O19 -130°; hydrogen bond N10-H···N3 2.13 Å | 1.99
3: N3-C4-O5-C6 2°; C4-O5-C6-C7 178°; C4-C11-O12-C13 69°; C11-O12-C13-F14 14°; C11-C17-C18-O19 -122°; hydrogen bond N10-H···N3 2.14 Å | 2.62
4: N3-C4-O5-C6 2°; C4-O5-C6-C7 178°; C4-C11-O12-C13 96°; C11-O12-C13-F14 -56°; C11-C17-C18-O19 130°; hydrogen bond N10-H···N3 2.13 Å | 4.12
5: N3-C4-O5-C6 -3°; C4-O5-C6-C7 -177°; C4-C11-O12-C13 -69°; C11-O12-C13-F14 -10°; C11-C17-C18-O19 55°; hydrogen bond N10-H···N3 2.14 Å | 5.97